# Calculated conformers (isolated molecules, atoms numbered as in the SMILES, hydrogens last, machine-learned potential, ±0.4 kJ/mol)

## CCSCOC(F)(F)F

conformer: shape, ΔE (kJ/mol)
1: C1-C2-S3-C4 70°; C2-S3-C4-O5 69°; S3-C4-O5-C6 -156°; C4-O5-C6-F7 -55°, 0.00
2: C1-C2-S3-C4 -71°; C2-S3-C4-O5 -69°; S3-C4-O5-C6 165°; C4-O5-C6-F7 -64°, 0.05
3: C1-C2-S3-C4 -74°; C2-S3-C4-O5 -70°; S3-C4-O5-C6 171°; C4-O5-C6-F7 178°, 0.27
4: C1-C2-S3-C4 -179°; C2-S3-C4-O5 -72°; S3-C4-O5-C6 172°; C4-O5-C6-F7 177°, 0.98
5: C1-C2-S3-C4 75°; C2-S3-C4-O5 -80°; S3-C4-O5-C6 -178°; C4-O5-C6-F7 -61°, 1.61

## CCSCOc1ccccc1

1: C1-C2-S3-C4 73°; C2-S3-C4-O5 61°; S3-C4-O5-C6 74°; C4-O5-C6-C7 3°, 0.00
2: C1-C2-S3-C4 -79°; C2-S3-C4-O5 71°; S3-C4-O5-C6 73°; C4-O5-C6-C7 4°, 0.03
3: C1-C2-S3-C4 -179°; C2-S3-C4-O5 67°; S3-C4-O5-C6 76°; C4-O5-C6-C7 0°, 0.56
4: C1-C2-S3-C4 -63°; C2-S3-C4-O5 -63°; S3-C4-O5-C6 174°; C4-O5-C6-C7 6°, 4.46

## CCSCS

1: C1-C2-S3-C4 -66°; C2-S3-C4-S5 -59°; S3-C4-S5-H13 -55°, 0.00
2: C1-C2-S3-C4 -177°; C2-S3-C4-S5 66°; S3-C4-S5-H13 59°, 1.67
3: C1-C2-S3-C4 69°; C2-S3-C4-S5 68°; S3-C4-S5-H13 -163°, 5.38
4: C1-C2-S3-C4 102°; C2-S3-C4-S5 -61°; S3-C4-S5-H13 -55°, 6.07
5: C1-C2-S3-C4 -179°; C2-S3-C4-S5 74°; S3-C4-S5-H13 -165°, 6.61

## CCSCSC

1: C1-C2-S3-C4 68°; C2-S3-C4-S5 60°; S3-C4-S5-C6 64°, 0.00
2: C1-C2-S3-C4 178°; C2-S3-C4-S5 -66°; S3-C4-S5-C6 -65°, 1.52
3: C1-C2-S3-C4 99°; C2-S3-C4-S5 -61°; S3-C4-S5-C6 -62°, 4.78
4: C1-C2-S3-C4 67°; C2-S3-C4-S5 67°; S3-C4-S5-C6 -170°, 8.72

## CCSCc1ccc(C)cc1

1: C1-C2-S3-C4 -69°; C2-S3-C4-C5 -56°; S3-C4-C5-C6 113°, 0.00
2: C1-C2-S3-C4 -179°; C2-S3-C4-C5 -60°; S3-C4-C5-C6 110°, 2.03
3: C1-C2-S3-C4 180°; C2-S3-C4-C5 60°; S3-C4-C5-C6 68°, 2.04
4: C1-C2-S3-C4 92°; C2-S3-C4-C5 -59°; S3-C4-C5-C6 109°, 3.36
5: C1-C2-S3-C4 -70°; C2-S3-C4-C5 -175°; S3-C4-C5-C6 89°, 6.41

## CCSCc1ccccc1

1: C1-C2-S3-C4 -69°; C2-S3-C4-C5 -57°; S3-C4-C5-C6 113°, 0.00
2: C1-C2-S3-C4 179°; C2-S3-C4-C5 60°; S3-C4-C5-C6 69°, 1.97
3: C1-C2-S3-C4 92°; C2-S3-C4-C5 -60°; S3-C4-C5-C6 110°, 3.49
4: C1-C2-S3-C4 -70°; C2-S3-C4-C5 -174°; S3-C4-C5-C6 89°, 6.36